**Deprotonation enthalpies, calculated (gas phase, 298.15 K, ±0.6 kcal/mol)**

COc1cccc(CC[N+](=O)[O-])c1

ion formed: atom | deprotonation enthalpy (kcal/mol)
COc1cccc(C[CH-][N+](=O)[O-])c1: C | 349.7

CS(=O)(=O)CCc1cccc(Br)c1

CS(=O)(=O)[CH-]Cc1cccc(Br)c1: C | 362.0
[CH2-]S(=O)(=O)CCc1cccc(Br)c1: C | 362.4